**Computed tautomeric equilibria (gas phase, 298.15 K, ±1.5 kJ/mol)**

{"tautomer_a": "N=C(S)C[SiH3]", "tautomer_b": "NC(=S)C[SiH3]", "delta_h_a_to_b_kj_per_mol": -38.7, "delta_g_a_to_b_kj_per_mol": -37.4, "b_at_equilibrium": ">99"}
{"tautomer_a": "NC(S)=C[SiH3]", "tautomer_b": "NC(=S)C[SiH3]", "delta_h_a_to_b_kj_per_mol": -54.2, "delta_g_a_to_b_kj_per_mol": -54.1, "b_at_equilibrium": ">99"}
{"tautomer_a": "N=C(S)Cc1ccc(F)cc1", "tautomer_b": "NC(=S)Cc1ccc(F)cc1", "delta_h_a_to_b_kj_per_mol": -35.9, "delta_g_a_to_b_kj_per_mol": -34.4, "b_at_equilibrium": ">99"}
{"tautomer_a": "NC(S)=Cc1ccc(F)cc1", "tautomer_b": "NC(=S)Cc1ccc(F)cc1", "delta_h_a_to_b_kj_per_mol": -48.7, "delta_g_a_to_b_kj_per_mol": -47.9, "b_at_equilibrium": ">99"}